Enthalpies of isomers (computed, gas phase, 298.15 K):

**C11H11NO3 (±0.7 kcal/mol)**

isomer	relative enthalpy (kcal/mol)
C=C(CO/C=C\c1ccccc1)[N+](=O)[O-]	108.9
CCC(=C=O)Cc1ccc([N+](=O)[O-])cc1	92.1
O=C(Cc1ccncc1)C(=O)C[C@H]1CO1	53.8
NC(=O)C(=O)CCC(=O)c1ccccc1	0.0

**C6H11NO (±0.4 kcal/mol)**

isomer	relative enthalpy (kcal/mol)
C=C[C@H]1CNCOC1	16.6
NCC(=O)C1CCC1	12.7
O=C[C@H]1CCCNC1	0.0

**C9H10FN (±0.2 kcal/mol)**

isomer	relative enthalpy (kcal/mol)
NC/C=C\c1ccc(F)cc1	2.0
NC/C=C/c1ccc(F)cc1	0.0